Distorted molecules, calculated positions (Å) and forces (eV/Å, ±0.009). Atoms in the order of the SMILES, hydrogens last

**FC(F)(F)O/C=C/Br**

Energy above the relaxed shape: 0.733 eV

Positions:
F1 0.683 -0.666 2.637
C2 0.123 0.126 1.642
F3 -1.237 0.036 1.906
F4 0.488 1.264 1.717
O5 0.425 -0.495 0.508
C6 -0.085 0.076 -0.653
C7 0.200 -0.398 -1.803
Br8 -0.561 0.367 -3.408
H9 -0.811 0.910 -0.482
H10 0.786 -1.235 -1.982

Forces:
F1 -0.320 1.316 -1.101
C2 -2.829 -7.920 2.015
F3 1.053 0.553 -0.473
F4 1.922 6.448 0.651
O5 0.259 -0.498 -1.450
C6 -1.840 2.226 3.235
C7 -0.514 0.207 -3.244
Br8 0.378 -0.355 0.903
H9 0.874 -0.794 -0.272
H10 1.014 -1.183 -0.264

**CC[C@@H]1N[C@H]1c1ccc([N+](=O)[O-])cc1**

Energy above the relaxed shape: 5.883 eV

Positions:
C1 3.474 -0.481 1.303
C2 2.409 -1.247 1.825
C3 0.952 -0.841 1.621
N4 -0.073 -1.547 1.635
C5 0.302 -1.272 0.377
C6 -0.639 -0.234 -0.194
C7 -0.482 -0.150 -1.639
C8 -1.318 0.850 -2.346
C9 -2.325 1.518 -1.570
N10 -3.111 2.339 -2.398
O11 -3.978 2.811 -1.816
O12 -2.868 2.566 -3.649
C13 -2.550 1.267 -0.344
C14 -1.664 0.393 0.277
H15 4.372 -0.735 1.456
H16 3.421 0.586 1.622
H17 3.333 -0.231 0.280
H18 2.539 -2.334 1.424
H19 2.496 -1.426 2.962
H20 0.717 0.289 1.963
H21 0.275 -2.637 1.977
H22 0.763 -2.005 -0.271
H23 0.329 -0.631 -2.319
H24 -1.098 1.048 -3.379
H25 -3.236 1.692 0.135
H26 -1.763 0.037 1.288

Forces:
C1 -4.753 6.402 -1.890
C2 -2.389 -5.056 3.165
C3 8.831 9.617 -0.105
N4 -6.877 -12.642 6.675
C5 -0.996 2.996 -3.365
C6 4.503 -3.728 -7.434
C7 -0.676 3.053 -2.348
C8 2.222 -2.783 3.037
C9 4.321 -1.417 -8.351
N10 2.919 -0.036 -4.720
O11 -5.717 3.395 2.430
O12 -0.165 -0.930 2.939
C13 4.468 -3.825 1.577
C14 -2.479 0.561 4.335
H15 6.530 -2.546 1.277
H16 0.002 -0.521 0.661
H17 -0.028 -0.651 -1.435
H18 -0.587 1.445 0.485
H19 0.179 0.403 -1.369
H20 1.008 -2.077 -0.814
H21 -1.869 3.428 -1.189
H22 0.000 0.278 -0.023
H23 -1.419 0.573 1.748
H24 -0.466 0.151 -0.078
H25 -5.587 3.173 3.940
H26 -0.976 0.736 0.851

**CC(=O)C[C@@H](C#N)Cc1ccc([N+](=O)[O-])cc1**

Energy above the relaxed shape: 7.111 eV

Positions:
C1 -1.990 1.982 -2.140
C2 -2.260 0.633 -1.201
O3 -3.222 0.709 -0.509
C4 -1.260 -0.544 -1.404
C5 -1.666 -1.644 -0.379
C6 -0.862 -2.807 -0.725
N7 -0.238 -3.701 -1.163
C8 -1.210 -1.106 1.200
C9 0.056 -0.514 1.094
C10 0.063 0.836 1.342
C11 1.427 1.453 1.176
C12 2.567 0.846 1.021
N13 3.994 1.352 1.266
O14 3.932 2.580 1.216
O15 5.008 0.608 1.016
C16 2.606 -0.588 0.957
C17 1.204 -1.222 1.049
H18 -0.933 2.282 -1.707
H19 -1.932 1.587 -3.030
H20 -2.657 2.711 -1.960
H21 -1.686 -1.004 -2.350
H22 -0.454 -0.259 -1.482
H23 -2.560 -1.934 -0.388
H24 -1.303 -1.979 1.677
H25 -1.952 -0.355 1.419
H26 -0.703 1.409 1.123
H27 1.483 2.678 1.171
H28 3.437 -1.263 1.063
H29 1.286 -2.222 1.010

Forces:
C1 4.657 -2.956 6.588
C2 1.103 3.313 -2.546
O3 -0.845 -1.363 1.428
C4 -18.600 -5.419 0.886
C5 9.630 3.245 1.828
C6 1.117 -1.649 -0.870
N7 -0.872 1.298 0.883
C8 -3.457 0.169 -5.031
C9 0.641 1.241 1.919
C10 8.375 -0.602 -1.873
C11 -5.387 6.252 0.946
C12 4.948 -6.938 1.157
N13 -0.572 0.519 -3.899
O14 1.817 -0.001 1.096
O15 -2.673 2.008 1.550
C16 -5.704 -0.219 0.879
C17 6.223 3.189 -0.949
H18 -1.848 -0.224 -1.352
H19 0.498 -1.270 -5.098
H20 -2.453 2.183 0.523
H21 1.015 0.811 0.436
H22 14.772 4.557 -1.138
H23 -7.567 -1.524 -0.131
H24 -0.206 -2.880 2.537
H25 -0.428 -0.264 0.411
H26 -3.833 2.798 -0.107
H27 -0.232 -3.221 0.280
H28 0.311 0.384 -0.279
H29 -0.430 -3.439 -0.072

**NC(=O)/C=C/C(=O)OCc1ccc(Cl)cc1**

Energy above the relaxed shape: 6.131 eV

Positions:
N1 0.374 5.486 0.050
C2 0.356 4.416 0.789
O3 -0.044 4.521 1.959
C4 0.675 3.159 0.169
C5 0.745 1.948 0.939
C6 1.033 0.712 0.281
O7 1.425 0.715 -0.742
O8 0.973 -0.280 1.259
C9 1.285 -1.568 0.857
C10 0.196 -2.309 0.147
C11 -0.703 -2.812 0.767
C12 -1.928 -3.381 0.155
C13 -1.988 -3.363 -1.153
Cl14 -3.245 -4.049 -2.066
C15 -1.097 -2.706 -2.071
C16 -0.063 -2.183 -1.292
H17 0.855 5.391 -0.979
H18 0.124 6.233 0.421
H19 1.011 3.163 -0.786
H20 0.293 2.074 2.024
H21 2.219 -1.511 0.040
H22 1.519 -2.115 1.630
H23 -0.831 -2.864 1.912
H24 -2.682 -3.926 0.717
H25 -1.043 -2.917 -2.964
H26 0.831 -1.735 -1.881

Forces:
N1 4.932 -7.157 -9.692
C2 -1.670 -0.746 3.559
O3 0.429 -0.514 -0.479
C4 0.549 -4.386 4.246
C5 -3.219 6.062 1.517
C6 -2.700 0.451 11.611
O7 4.094 -2.118 -11.736
O8 -0.639 0.552 -0.685
C9 2.001 1.458 -7.342
C10 6.368 6.032 -7.525
C11 -11.931 -6.398 8.589
C12 1.674 0.012 2.498
C13 -0.568 0.613 -4.253
Cl14 -1.638 -1.080 -0.125
C15 1.569 1.551 13.399
C16 3.604 0.923 -2.751
H17 -1.912 0.916 3.719
H18 -2.528 8.585 3.676
H19 0.812 -0.202 -2.908
H20 1.302 -0.569 -2.302
H21 -2.009 -0.191 2.300
H22 1.624 -2.415 4.280
H23 0.937 0.170 -1.701
H24 0.282 0.355 0.103
H25 0.187 -1.343 -9.023
H26 -1.550 -0.562 1.023